# Molecules heated until they break, 1.5 ps at each temperature, calculated

| SMILES | first breaks at (K) | bonds broken | pieces |
| --- | --- | --- | --- |
| [N-]=[N+]=N[SiH2]OO[SiH2]OO[SiH2]N=[N+]=[N-] | 4000 | 2 O–O and 3 Si–H | Si2H4N3O3, SiHN3O and H |
| O=C(O)NNC12CC(C3CC3)(C1)C2 | 4000 | 5 C–C, 3 C–H, N–H and N–N | C7H9, CH3NO2, CHN and H |
| O=C(O)c1ccc2c(c1)C1(C(=O)O)c3ccc(C(=O)O)cc3C2(C(=O)O)c2cc(C(=O)O)ccc21 | 4000 | C–C and O–H | C24H13O8, CO2 (carbon dioxide) and H |
| ONC(F)(F)C=Cc1c(C=CC(F)(F)NO)c(C=CC(F)(F)NO)c(C=CC(F)(F)NO)c(C=CC(F)(F)NO)c1C=CC(F)(F)NO | 4000 | 4 C–C, 3 C–F, 4 C–H, C–N, N–H, 3 N–O and O–H | C22H13F5N3O2, 2 CHF2N, H2NO, 3 HF, 3 HO and H |
| O=C(O)SC12CC(SC(=O)O)(C1)C2 | 4000 | 3 C–C, C–H and 2 C–S | C5H6 and 2 CHO2S |
| O=C(NO)PC#Cc1c(N=NNPc2ccccc2)sc(NNNBC23CC4CC(CC(C4)C2)C3)c1Br | 2500 | C–N and C–P | C22H27BBrN6P2S, H2NO and CO (carbon monoxide) |
| OB1NBNBN1O | 4000 | B–H and N–O | B3H5N3O2 and H |
| C1CCC(OOC2COCCOC(OOC3CCCCC3)CO2)CC1 | 2500 | 2 C–C, C–H and 2 O–O | C6H11O5, C6H11O and C6H10O |